Calculated tautomers (isolated molecules, 298.15 K, ±0.02 eV)

tautomer A: tautomer B | ΔH (A to B) (eV) | ΔG (A to B) (eV)
C=C(O)Oc1cnc(C2CC2)cn1: CC(=O)Oc1cnc(C2CC2)cn1 | -0.945 | -0.996
C=C(O)Oc1cnc(C=O)cn1: CC(=O)Oc1cnc(C=O)cn1 | -0.913 | -0.958
C=C(O)Oc1cnc(Cl)cn1: CC(=O)Oc1cnc(Cl)cn1 | -0.957 | -1.002
C=C(O)Oc1cnc(F)cn1: CC(=O)Oc1cnc(F)cn1 | -0.977 | -1.020
C=C(O)Oc1cnc(N(C)C)cn1: CC(=O)Oc1cnc(N(C)C)cn1 | -0.987 | -1.037
C=C(O)Oc1cnc(N)cn1: CC(=O)Oc1cnc(N)cn1 | -0.986 | -1.037
CC(=O)Oc1c[nH]c(=N)cn1: CC(=O)Oc1cnc(N)cn1 | -0.726 | -0.737
C=C(O)Oc1c[nH]c(=N)cn1: CC(=O)Oc1cnc(N)cn1 | -1.782 | -1.827
C=C(O)Oc1cnccn1: CC(=O)Oc1cnccn1 | -0.928 | -0.972
C=C(O)c1cnc(-c2ccccc2)cn1: CC(=O)c1cnc(-c2ccccc2)cn1 | -0.358 | -0.394
C=C(O)c1cnc(C(=C)O)cn1: CC(=O)c1cnc(C(C)=O)cn1 | -0.701 | -0.772
C=C(O)c1cnc(C(C)=O)cn1: CC(=O)c1cnc(C(C)=O)cn1 | -0.334 | -0.353
C=C(O)c1cnc(C(N)=O)cn1: CC(=O)c1cnc(C(N)=O)cn1 | -0.343 | -0.377
CC(=O)c1cnc(C(=N)O)cn1: CC(=O)c1cnc(C(N)=O)cn1 | -0.518 | -0.540
C=C(O)c1cnc(C(=N)O)cn1: CC(=O)c1cnc(C(N)=O)cn1 | -0.869 | -0.925